# Enthalpies of isomers of C5H10O3Si, calculated (gas phase, 298.15 K, ±0.4 kcal/mol)

isomer: enthalpy above the lowest of these (kcal/mol)
CC(=O)[C@H](O)C(=O)C[SiH3]: 0.0
CO[C@H]1C(=O)OC[C@H]1[SiH3]: 9.4
COCOC(=O)/C=C\[SiH3]: 18.3